Computed bonds broken and formed (isolated molecules, 298.15 K, bond dissociation enthalpies in kJ/mol, ±2 kJ/mol)

COCCCCF + bromine, BrBr -> COCCC(Br)CF + hydrogen bromide, Br; broken C-H in COCCCCF 419, Br-Br in bromine, BrBr 192; formed C-Br in COCCC(Br)CF 300, H-Br in hydrogen bromide, Br 365; ΔH 611 - 665 = -54 kJ/mol

COCCCCOC + hydrogen chloride, Cl -> COCCCl + CCOC; broken C-C in COCCCCOC 380, Cl-H in hydrogen chloride, Cl 431; formed C-Cl in COCCCl 355, C-H in CCOC 429; ΔH 811 - 784 = 27 kJ/mol

COCCCN[N+](=O)[O-] + water, O -> COCCO + CN[N+](=O)[O-]; broken C-C in COCCCN[N+](=O)[O-] 365, O-H in water, O 496; formed C-O in COCCO 402, C-H in CN[N+](=O)[O-] 396; ΔH 861 - 798 = 63 kJ/mol

CP(C)(=O)CCCBr + water, O -> CP(C)(=O)CCCO + hydrogen bromide, Br; broken C-Br in CP(C)(=O)CCCBr 301, O-H in water, O 496; formed C-O in CP(C)(=O)CCCO 415, Br-H in hydrogen bromide, Br 365; ΔH 797 - 780 = 17 kJ/mol

CP(C)CCCBr + methane, C -> CCCCBr + CPC; broken C-P in CP(C)CCCBr 305, C-H in methane, C 438; formed C-C in CCCCBr 376, P-H in CPC 335; ΔH 743 - 711 = 32 kJ/mol